## Tree of single atoms of H, O and S, H6S4O2, calculated

Start (Å):
H 0.02 0.03 -0.03
H -0.05 1.16 0.05
H 0.02 2.44 -0.06
H -0.05 3.62 0.08
H -0.07 4.82 -0.04
H -0.09 6.09 0.03
S -2.65 2.64 -0.05
S -1.33 2.20 0.01
S 1.29 2.15 -0.06
S 2.56 2.56 -0.05
O -1.68 4.82 0.05
O 1.76 4.86 0.11

Relaxed: H2O (water), S2O, 2 H2 and S2
Energy released: 4028 kJ/mol, ±2%